Conformers of C=CCNS(=O)(=O)[C@]1(Cl)SC[C@H](P(C)C)[C@H]1C(F)(F)F (calculated, isolated molecules, atoms numbered as in the SMILES, hydrogens last, ±0.1 kcal/mol)

conformer: shape | relative energy (kcal/mol)
1: C1-C2-C3-N4 9°; C2-C3-N4-S5 -134°; C3-N4-S5-O6 161°; N4-S5-C8-Cl9 58°; C11-C12-P13-C14 -53° | 0.00
2: C1-C2-C3-N4 9°; C2-C3-N4-S5 -95°; C3-N4-S5-O6 5°; N4-S5-C8-Cl9 61°; C11-C12-P13-C14 49° | 0.79
3: C1-C2-C3-N4 120°; C2-C3-N4-S5 -134°; C3-N4-S5-O6 161°; N4-S5-C8-Cl9 58°; C11-C12-P13-C14 158° | 2.09
4: C1-C2-C3-N4 10°; C2-C3-N4-S5 -175°; C3-N4-S5-O6 -147°; N4-S5-C8-Cl9 -65°; C11-C12-P13-C14 44° | 2.13
5: C1-C2-C3-N4 10°; C2-C3-N4-S5 -155°; C3-N4-S5-O6 -10°; N4-S5-C8-Cl9 -62°; C11-C12-P13-C14 55° | 2.33